Conformers of C[Si](C)(C)/C=C\[C@@H](C=O)[C@H]1CO1, calculated (gas phase, atoms numbered as in the SMILES, hydrogens last, ±0.1 kcal/mol):

conformer: shape | relative energy (kcal/mol)
1: C1-Si2-C5-C6 180°; C5-C6-C7-C8 108°; C6-C7-C8-O9 103°; C6-C7-C10-C11 85° | 0.00
2: C1-Si2-C5-C6 -178°; C5-C6-C7-C8 110°; C6-C7-C8-O9 -134°; C6-C7-C10-C11 -150° | 0.18
3: C1-Si2-C5-C6 178°; C5-C6-C7-C8 110°; C6-C7-C8-O9 -112°; C6-C7-C10-C11 95° | 0.42
4: C1-Si2-C5-C6 57°; C5-C6-C7-C8 122°; C6-C7-C8-O9 118°; C6-C7-C10-C11 -12° | 0.64
5: C1-Si2-C5-C6 28°; C5-C6-C7-C8 84°; C6-C7-C8-O9 -101°; C6-C7-C10-C11 99° | 0.77